**Conformers (computed, gas phase, atoms numbered as in the SMILES, hydrogens last, machine-learned potential, ±0.1 kcal/mol)**

CCCC[C@@]1(F)c2cccnc2CC[C@@H](C(F)F)[C@@H]1NOC(C)=O:

conformer: shape, energy above the lowest (kcal/mol)
- 1: C1-C2-C3-C4 -180°; C2-C3-C4-C5 179°; C3-C4-C5-F6 -54°; C14-C15-C16-F17 -64°; C15-C19-N20-O21 70°; hydrogen bond N20-H···O24 2.00 Å, 0.00
- 2: C1-C2-C3-C4 -65°; C2-C3-C4-C5 179°; C3-C4-C5-F6 -58°; C14-C15-C16-F17 -54°; C15-C19-N20-O21 154°, 2.59
- 3: C1-C2-C3-C4 -63°; C2-C3-C4-C5 -177°; C3-C4-C5-F6 -56°; C14-C15-C16-F17 -53°; C15-C19-N20-O21 -53°; hydrogen bond N20-H···O24 2.06 Å, 2.95
- 4: C1-C2-C3-C4 176°; C2-C3-C4-C5 64°; C3-C4-C5-F6 -77°; C14-C15-C16-F17 64°; C15-C19-N20-O21 82°, 3.08
- 5: C1-C2-C3-C4 178°; C2-C3-C4-C5 178°; C3-C4-C5-F6 51°; C14-C15-C16-F17 60°; C15-C19-N20-O21 67°; hydrogen bond N20-H···O24 2.02 Å, 4.68

CCCCCC(C)(C)c1nc(C(=O)OC)ncc1B(O)O:

- 1: C1-C2-C3-C4 54°; C2-C3-C4-C5 58°; C3-C4-C5-C6 -177°; C4-C5-C6-C7 -67°; C5-C6-C9-N10 64°, 0.00
- 2: C1-C2-C3-C4 66°; C2-C3-C4-C5 179°; C3-C4-C5-C6 -172°; C4-C5-C6-C7 -58°; C5-C6-C9-N10 24°, 0.87
- 3: C1-C2-C3-C4 -180°; C2-C3-C4-C5 180°; C3-C4-C5-C6 180°; C4-C5-C6-C7 -63°; C5-C6-C9-N10 95°, 1.34
- 4: C1-C2-C3-C4 -176°; C2-C3-C4-C5 -64°; C3-C4-C5-C6 -174°; C4-C5-C6-C7 -176°; C5-C6-C9-N10 101°, 4.33
- 5: C1-C2-C3-C4 62°; C2-C3-C4-C5 68°; C3-C4-C5-C6 63°; C4-C5-C6-C7 158°; C5-C6-C9-N10 132°, 6.26